## Electron affinities of radicals (calculated, isolated molecules, 298.15 K, ±0.5 kcal/mol)

radical                              anion                                 electron affinity (kcal/mol)
[NH]CCCc1cccc(C(=O)O)c1              [NH-]CCCc1cccc(C(=O)O)c1              26.4
NC1CN([S])CCO1                       NC1CN([S-])CCO1                       34.7
[NH]C1CN(S)CCO1                      [NH-]C1CN(S)CCO1                      35.7
C=CN1C[C](C=O)CC1=O                  C=CN1C[C-](C=O)CC1=O                  50.4
[CH2]C(=O)NC(C=C)NC=CC#N             C=CC(NC=CC#N)NC([CH2-])=O             51.0
[CH2]C(=O)CC(C=C)OC=N                C=CC(CC([CH2-])=O)OC=N                51.1
[O]CCC=Cc1cccc(F)c1                  [O-]CCC=Cc1cccc(F)c1                  52.7
C=CN1CC(C=O)[CH]C1=O                 C=CN1CC(C=O)[CH-]C1=O                 53.3
C=CC([CH]C(C)=O)OC=N                 C=CC([CH-]C(C)=O)OC=N                 58.2
C=CC([N]C=CC#N)NC(C)=O               C=CC([N-]C=CC#N)NC(C)=O               62.5
[CH2]S(=O)(=O)c1nc(F)cc(C(F)(F)F)n1  [CH2-]S(=O)(=O)c1nc(F)cc(C(F)(F)F)n1  67.4
COC(=O)N(C)C1=CN=N[N]1               COC(=O)N(C)c1cnn[n-]1                 71.7
[NH]C(=O)c1cocc1Cc1ccccc1            [NH-]C(=O)c1cocc1Cc1ccccc1            72.6
C=CC([N]C(C)=O)NC=CC#N               C=CC([N-]C(C)=O)NC=CC#N               82.3
NCCCc1cccc(C([O])=O)c1               NCCCc1cccc(C(=O)[O-])c1               83.6
[O]c1ccncc1[N+](=O)[O-]              O=[N+]([O-])c1cnccc1[O-]              88.5